Bond strengths of CC(C)C1C2C=CC21 (calculated, isolated molecules, 298.15 K, ±0.5 kcal/mol):

| bond | radicals formed | bond dissociation enthalpy (kcal/mol) |
| --- | --- | --- |
| C-C | [CH3] (methyl radical) + C[CH]C1C2C=CC12 | 86.2 |
| C-C | C[CH]C (isopropyl radical) + [CH]1C2C=CC12 | 95.4 |
| C-H | [CH2]C(C)C1C2C=CC21 + [H] (hydrogen atom) | 101.8 |
| C-H | C[C](C)C1C2C=CC21 + [H] (hydrogen atom) | 95.1 |
| C-H | CC(C)[C]1C2C=CC12 + [H] (hydrogen atom) | 104.7 |
| C-H | CC(C)C1[C]2C=CC21 + [H] (hydrogen atom) | 111.9 |
| C-H | CC(C)C1C2[C]=CC21 + [H] (hydrogen atom) | 109.6 |